Acidities, calculated (isolated molecules, 298.15 K, from a machine-learned potential, ±3 kJ/mol):

**FC(F)(F)OCc1c[nH]cn1**

| ion formed | atom | deprotonation enthalpy (kJ/mol) |
| --- | --- | --- |
| FC(F)(F)OCc1c[n-]cn1 | N | 1425 |

**FC(F)(F)Oc1ccc(C(F)(F)F)c(CNc2ncns2)c1**

| ion formed | atom | deprotonation enthalpy (kJ/mol) |
| --- | --- | --- |
| FC(F)(F)Oc1ccc(C(F)(F)F)c(C[N-]c2ncns2)c1 | N | 1406 |